## Computed proton affinities of CC(=O)NCC=NCNC(C)=O (gas phase, 298.15 K, machine-learned potential, ±0.02 eV)

ion formed: atom | proton affinity (eV)
CC(=O)NCC=[NH+]CNC(C)=O: N | 10.038
CC(=O)NCN=CCNC(C)=[OH+]: O | 9.800
CC(=O)NCC=NCNC(C)=[OH+]: O | 9.752